Conformers (computed, gas phase, atoms numbered as in the SMILES, hydrogens last, machine-learned potential, ±0.1 kcal/mol)

CC(C)[C@](N)(C#N)CC=O

conformer: shape | ΔE (kcal/mol)
1: C1-C2-C4-N5 59°; C2-C4-N5-H18 -177°; C2-C4-C8-C9 176°; C4-C8-C9-O10 10°; hydrogen bond N5-H···O10 2.20 Å | 0.00
2: C1-C2-C4-N5 -59°; C2-C4-N5-H18 -173°; C2-C4-C8-C9 -180°; C4-C8-C9-O10 6°; hydrogen bond N5-H···O10 2.19 Å | 0.03
3: C1-C2-C4-N5 -174°; C2-C4-N5-H18 -64°; C2-C4-C8-C9 -63°; C4-C8-C9-O10 -6°; hydrogen bond N5-H···O10 2.29 Å | 0.93
4: C1-C2-C4-N5 58°; C2-C4-N5-H18 177°; C2-C4-C8-C9 55°; C4-C8-C9-O10 -123° | 1.20
5: C1-C2-C4-N5 55°; C2-C4-N5-H18 179°; C2-C4-C8-C9 58°; C4-C8-C9-O10 1° | 1.76

CC(C)[C@](N)(C#N)CCF

1: C1-C2-C4-N5 -64°; C2-C4-N5-H18 -62°; C2-C4-C8-C9 62°; C4-C8-C9-F10 -75° | 0.00
2: C1-C2-C4-N5 59°; C2-C4-N5-H18 -59°; C2-C4-C8-C9 -175°; C4-C8-C9-F10 -174° | 0.77
3: C1-C2-C4-N5 56°; C2-C4-N5-H18 63°; C2-C4-C8-C9 -48°; C4-C8-C9-F10 -56° | 1.50
4: C1-C2-C4-N5 180°; C2-C4-N5-H18 -49°; C2-C4-C8-C9 -160°; C4-C8-C9-F10 -53° | 1.50
5: C1-C2-C4-N5 57°; C2-C4-N5-H18 56°; C2-C4-C8-C9 -178°; C4-C8-C9-F10 -174° | 1.59

CC(C)[C@](N)(C#N)Cc1ccc(Cl)cc1

1: C1-C2-C4-N5 58°; C2-C4-N5-H23 -65°; C2-C4-C8-C9 -172°; C4-C8-C9-C10 -83° | 0.00
2: C1-C2-C4-N5 59°; C2-C4-N5-H23 178°; C2-C4-C8-C9 179°; C4-C8-C9-C10 94° | 0.60
3: C1-C2-C4-N5 175°; C2-C4-N5-H23 -60°; C2-C4-C8-C9 -177°; C4-C8-C9-C10 -84° | 0.71
4: C1-C2-C4-N5 65°; C2-C4-N5-H23 179°; C2-C4-C8-C9 58°; C4-C8-C9-C10 80° | 1.55
5: C1-C2-C4-N5 179°; C2-C4-N5-H23 -177°; C2-C4-C8-C9 -48°; C4-C8-C9-C10 -65° | 1.85

CC(C)[C@](N)(C#N)Cc1ccc(N)cc1

1: C1-C2-C4-N5 -178°; C2-C4-N5-H23 175°; C2-C4-C8-C9 -172°; C4-C8-C9-C10 96°; C11-C12-N13-H29 27° | 0.00
2: C1-C2-C4-N5 59°; C2-C4-N5-H23 175°; C2-C4-C8-C9 180°; C4-C8-C9-C10 96°; C11-C12-N13-H29 157° | 0.62
3: C1-C2-C4-N5 176°; C2-C4-N5-H23 179°; C2-C4-C8-C9 -176°; C4-C8-C9-C10 -83°; C11-C12-N13-H29 -155° | 0.78
4: C1-C2-C4-N5 -59°; C2-C4-N5-H23 -65°; C2-C4-C8-C9 58°; C4-C8-C9-C10 -100°; C11-C12-N13-H29 157° | 1.60
5: C1-C2-C4-N5 179°; C2-C4-N5-H23 -178°; C2-C4-C8-C9 -47°; C4-C8-C9-C10 -64°; C11-C12-N13-H29 -156° | 2.05

CC(C)C[C@](C)(N)C#N

1: C1-C2-C4-C5 176°; C2-C4-C5-C6 -48°; C4-C5-N7-H22 -175° | 0.00
2: C1-C2-C4-C5 141°; C2-C4-C5-C6 56°; C4-C5-N7-H22 179° | 0.93
3: C1-C2-C4-C5 -62°; C2-C4-C5-C6 -47°; C4-C5-N7-H22 65° | 1.94
4: C1-C2-C4-C5 -61°; C2-C4-C5-C6 83°; C4-C5-N7-H22 -175° | 2.00
5: C1-C2-C4-C5 176°; C2-C4-C5-C6 -48°; C4-C5-N7-H22 -57° | 2.09

CC(C)C[C@](N)(Br)C#N

1: C1-C2-C4-C5 -60°; C2-C4-C5-N6 -49°; C4-C5-N6-H19 -54° | 0.00
2: C1-C2-C4-C5 -178°; C2-C4-C5-N6 170°; C4-C5-N6-H19 178° | 0.20
3: C1-C2-C4-C5 -95°; C2-C4-C5-N6 54°; C4-C5-N6-H19 178° | 0.86
4: C1-C2-C4-C5 173°; C2-C4-C5-N6 -154°; C4-C5-N6-H19 -54° | 1.41
5: C1-C2-C4-C5 -61°; C2-C4-C5-N6 -52°; C4-C5-N6-H19 180° | 3.32